**Heats of reaction (calculated, gas phase, 298.15 K, ±0.02 to 0.05 eV)**

{"reaction": "Nc1ccccc1Cc1ccccc1 + chlorine (ClCl) ⇌ Nc1ccccc1Cc1cccc(Cl)c1 + hydrogen chloride (Cl)", "type": "chlorination of the aromatic ring", "heat_of_reaction_ev": -1.281, "delta_g_ev": -1.250}
{"reaction": "Nc1ccccc1Cc1ccccc1 + nitric acid (O[N+](=O)[O-]) ⇌ Nc1ccccc1Cc1ccccc1[N+](=O)[O-] + water (O)", "type": "nitration of the aromatic ring with nitric acid", "heat_of_reaction_ev": -1.231, "delta_g_ev": -1.145}
{"reaction": "Nc1ccccc1Cc1ccccc1 + chlorine (ClCl) ⇌ Nc1ccccc1Cc1ccccc1Cl + hydrogen chloride (Cl)", "type": "chlorination of the aromatic ring", "heat_of_reaction_ev": -1.281, "delta_g_ev": -1.249}
{"reaction": "Nc1ccccc1Cc1ccccc1 + nitric acid (O[N+](=O)[O-]) ⇌ Nc1cccc([N+](=O)[O-])c1Cc1ccccc1 + water (O)", "type": "nitration of the aromatic ring with nitric acid", "heat_of_reaction_ev": -1.177, "delta_g_ev": -1.118}
{"reaction": "O=C(CC(F)(F)F)OCCl + water (O) ⇌ O=C(CC(F)(F)F)OCO + hydrogen chloride (Cl)", "type": "exchange of chlorine for hydroxyl", "heat_of_reaction_ev": -0.139, "delta_g_ev": -0.095}
{"reaction": "O=C(CC(F)(F)F)OCCl + methane (C) ⇌ CCC(F)(F)F + O=COCCl", "type": "exchange of groups with methane", "heat_of_reaction_ev": 0.224, "delta_g_ev": 0.121}
{"reaction": "O=C(CC(F)(F)F)OCCl + water (O) ⇌ O=C(O)CC(F)(F)F + OCCl", "type": "hydrolysis of the C(=O)-O bond", "heat_of_reaction_ev": 0.002, "delta_g_ev": -0.060}
{"reaction": "O=C(CC(F)(F)F)OCCl + methane (C) ⇌ CC(=O)OCCl + CC(F)(F)F", "type": "exchange of groups with methane", "heat_of_reaction_ev": -0.124, "delta_g_ev": -0.230}
{"reaction": "C=CC(OC=Cc1ccc(C#N)cc1)B(O)O + chlorine (ClCl) ⇌ C=CC(OC=Cc1ccc(C#N)c(Cl)c1)B(O)O + hydrogen chloride (Cl)", "type": "chlorination of the aromatic ring", "heat_of_reaction_ev": -1.176, "delta_g_ev": -1.155}
{"reaction": "C=CC(OC=Cc1ccc(C#N)cc1)B(O)O + hydrogen chloride (Cl) ⇌ C=CC(OC(Cl)Cc1ccc(C#N)cc1)B(O)O", "type": "addition of hydrogen chloride to the C=C bond", "heat_of_reaction_ev": -0.696, "delta_g_ev": -0.197}
{"reaction": "C=CC(OC=Cc1ccc(C#N)cc1)B(O)O + 1,3-butadiene (C=CC=C) ⇌ N#Cc1ccc(C=COC(B(O)O)C2CC=CCC2)cc1", "type": "Diels-Alder reaction with 1,3-butadiene", "heat_of_reaction_ev": -1.770, "delta_g_ev": -1.103}
{"reaction": "C=CC(OC=Cc1ccc(C#N)cc1)B(O)O + bromine (BrBr) ⇌ C=CC(OC(Br)C(Br)c1ccc(C#N)cc1)B(O)O", "type": "addition of bromine to the C=C bond", "heat_of_reaction_ev": -1.065, "delta_g_ev": -0.538}
{"reaction": "CC(=O)CC(=O)OCCO ⇌ C=COC(=O)CC(C)=O + water (O)", "type": "loss of water", "heat_of_reaction_ev": 0.508, "delta_g_ev": -0.023}
{"reaction": "CC(=O)CC(=O)OCCO + hydrogen ([H][H]) ⇌ CC(O)CC(=O)OCCO", "type": "hydrogenation of the C=O bond", "heat_of_reaction_ev": -0.609, "delta_g_ev": -0.235}
{"reaction": "CC(=O)CC(=O)OCCO + chlorine (ClCl) ⇌ CC(=O)C(Cl)C(=O)OCCO + hydrogen chloride (Cl)", "type": "chlorination of a saturated carbon", "heat_of_reaction_ev": -0.934, "delta_g_ev": -0.930}
{"reaction": "CC(=O)CC(=O)OCCO ⇌ CC(=O)CC(=O)OCC=O + hydrogen ([H][H])", "type": "loss of hydrogen from the alcohol", "heat_of_reaction_ev": 0.937, "delta_g_ev": 0.555}
{"reaction": "CN(C)C1CCN(CO)C1 + chlorine (ClCl) ⇌ CN(C)C1CN(CO)CC1Cl + hydrogen chloride (Cl)", "type": "chlorination of a saturated carbon", "heat_of_reaction_ev": -1.317, "delta_g_ev": -1.279}
{"reaction": "CN(C)C1CCN(CO)C1 ⇌ CN(C)C1CCN(C=O)C1 + hydrogen ([H][H])", "type": "loss of hydrogen from the alcohol", "heat_of_reaction_ev": 0.024, "delta_g_ev": -0.354}
{"reaction": "CN(C)C1CCN(CO)C1 + chlorine (ClCl) ⇌ CN(C)C1CCN(C(O)Cl)C1 + hydrogen chloride (Cl)", "type": "chlorination of a saturated carbon", "heat_of_reaction_ev": -1.555, "delta_g_ev": -1.553}
{"reaction": "COC(=O)C1C=C1C(C)=O + water (O) ⇌ COC(=O)C1CC1(O)C(C)=O", "type": "addition of water to the C=C bond", "heat_of_reaction_ev": -1.690, "delta_g_ev": -1.119}
{"reaction": "COC(=O)C1C=C1C(C)=O + hydrogen bromide (Br) ⇌ COC(=O)C1C(Br)C1C(C)=O", "type": "addition of hydrogen bromide to the C=C bond", "heat_of_reaction_ev": -1.670, "delta_g_ev": -1.155}
{"reaction": "COC(=O)C1C=C1C(C)=O + methane (C) ⇌ ethane (CC) + COC(=O)C1C=C1C=O", "type": "exchange of groups with methane", "heat_of_reaction_ev": 0.467, "delta_g_ev": 0.445}
{"reaction": "COC(=O)C1C=C1C(C)=O + bromine (BrBr) ⇌ COC(=O)C1C(Br)C1(Br)C(C)=O", "type": "addition of bromine to the C=C bond", "heat_of_reaction_ev": -1.932, "delta_g_ev": -1.392}
{"reaction": "CC(=O)OC1CC(N(C)C)CCC1=O + chlorine (ClCl) ⇌ CN(C)C1CCC(=O)C(OC(=O)CCl)C1 + hydrogen chloride (Cl)", "type": "chlorination of a saturated carbon", "heat_of_reaction_ev": -0.991, "delta_g_ev": -0.947}
{"reaction": "CC(=O)OC1CC(N(C)C)CCC1=O + hydrogen cyanide (C#N) ⇌ CC(=O)OC1CC(N(C)C)CCC1(O)C#N", "type": "addition of hydrogen cyanide to the carbonyl group", "heat_of_reaction_ev": -0.612, "delta_g_ev": -0.121}
{"reaction": "CC(=O)OC1CC(N(C)C)CCC1=O + hydrogen ([H][H]) ⇌ CC(=O)OC1CC(N(C)C)CCC1O", "type": "hydrogenation of the C=O bond", "heat_of_reaction_ev": -0.763, "delta_g_ev": -0.384}
{"reaction": "CC(=O)OC1CC(N(C)C)CCC1=O + water (O) ⇌ CC(=O)OC1CC(N(C)C)CCC1(O)O", "type": "hydration of the carbonyl group", "heat_of_reaction_ev": -0.358, "delta_g_ev": 0.170}
{"reaction": "CC(C)(C)CNC(=O)CP(=O)(O)O + chlorine (ClCl) ⇌ CC(C)(C)C(Cl)NC(=O)CP(=O)(O)O + hydrogen chloride (Cl)", "type": "chlorination of a saturated carbon", "heat_of_reaction_ev": -1.280, "delta_g_ev": -1.255}
{"reaction": "CC(C)(C)CNC(=O)CP(=O)(O)O + methane (C) ⇌ CC(C)(C)CNC=O + CCP(=O)(O)O", "type": "exchange of groups with methane", "heat_of_reaction_ev": 0.544, "delta_g_ev": 0.337}
{"reaction": "CC(C)(C)CNC(=O)CP(=O)(O)O + water (O) ⇌ CC(C)(C)CN + O=C(O)CP(=O)(O)O", "type": "hydrolysis of the C(=O)-N bond", "heat_of_reaction_ev": 0.496, "delta_g_ev": 0.376}
{"reaction": "CC(C)(C)CNC(=O)CP(=O)(O)O + chlorine (ClCl) ⇌ CC(C)(C)CNC(=O)C(Cl)P(=O)(O)O + hydrogen chloride (Cl)", "type": "chlorination of a saturated carbon", "heat_of_reaction_ev": -1.046, "delta_g_ev": -1.025}
{"reaction": "CC(=O)OCN(C)C(=O)CS + water (O) ⇌ CNCOC(C)=O + O=C(O)CS", "type": "hydrolysis of the C(=O)-N bond", "heat_of_reaction_ev": 0.153, "delta_g_ev": 0.053}
{"reaction": "CC(=O)OCN(C)C(=O)CS + methane (C) ⇌ CC(=O)OCN(C)C(C)=O + methanethiol (CS)", "type": "exchange of groups with methane", "heat_of_reaction_ev": 0.094, "delta_g_ev": -0.040}
{"reaction": "CC(=O)OCN(C)C(=O)CS + methane (C) ⇌ CC(=O)OCN(C)C=O + CCS", "type": "exchange of groups with methane", "heat_of_reaction_ev": 0.206, "delta_g_ev": 0.078}
{"reaction": "CC(=O)OCN(C)C(=O)CS + water (O) ⇌ acetic acid (CC(=O)O) + CN(CO)C(=O)CS", "type": "hydrolysis of the C(=O)-O bond", "heat_of_reaction_ev": 0.038, "delta_g_ev": -0.031}
{"reaction": "CC(=O)CNC(=O)OCC#N + hydrogen ([H][H]) ⇌ CC(O)CNC(=O)OCC#N", "type": "hydrogenation of the C=O bond", "heat_of_reaction_ev": -0.643, "delta_g_ev": -0.222}
{"reaction": "CC(=O)CNC(=O)OCC#N + water (O) ⇌ CC(=O)CNC(=O)OCC(N)=O", "type": "addition of water to the C≡N bond", "heat_of_reaction_ev": -0.996, "delta_g_ev": -0.450}
{"reaction": "CC(=O)CNC(=O)OCC#N + methane (C) ⇌ ethane (CC) + N#CCOC(=O)NCC=O", "type": "exchange of groups with methane", "heat_of_reaction_ev": 0.470, "delta_g_ev": 0.458}
{"reaction": "CC(=O)CNC(=O)OCC#N + water (O) ⇌ CC(=O)CNC(=O)O + N#CCO", "type": "hydrolysis of the C(=O)-O bond", "heat_of_reaction_ev": 0.095, "delta_g_ev": 0.023}
{"reaction": "OCC=CCC1CC1 + bromine (BrBr) ⇌ OCC(Br)C(Br)CC1CC1", "type": "addition of bromine to the C=C bond", "heat_of_reaction_ev": -1.336, "delta_g_ev": -0.804}
{"reaction": "OCC=CCC1CC1 + hydrogen bromide (Br) ⇌ OCCC(Br)CC1CC1", "type": "addition of hydrogen bromide to the C=C bond", "heat_of_reaction_ev": -0.820, "delta_g_ev": -0.340}
{"reaction": "OCC=CCC1CC1 ⇌ O=CC=CCC1CC1 + hydrogen ([H][H])", "type": "loss of hydrogen from the alcohol", "heat_of_reaction_ev": 0.570, "delta_g_ev": 0.211}
{"reaction": "OCC=CCC1CC1 + chlorine (ClCl) ⇌ OC(Cl)C=CCC1CC1 + hydrogen chloride (Cl)", "type": "chlorination of a saturated carbon", "heat_of_reaction_ev": -1.446, "delta_g_ev": -1.410}